**Bond dissociation enthalpy by substituent, calculated (isolated molecules, 298.15 K, from a machine-learned potential, ±0.02 eV)**

substituent: molecule; product; bond dissociation enthalpy (eV)
dimethylamino: CN(C)C1CCN(C(N)=O)CC1; CN(C)C1[CH]CN(C(N)=O)CC1 + [H]; 4.342
methylsulfonyl: CS(=O)(=O)C1CCN(C(N)=O)CC1; CS(=O)(=O)C1[CH]CN(C(N)=O)CC1 + [H]; 4.356
benzyl: NC(=O)N1CCC(Cc2ccccc2)CC1; NC(=O)N1C[CH]C(Cc2ccccc2)CC1 + [H]; 4.374
acetyl: CC(=O)C1CCN(C(N)=O)CC1; CC(=O)C1[CH]CN(C(N)=O)CC1 + [H]; 4.374
formyl: NC(=O)N1CCC(C=O)CC1; NC(=O)N1C[CH]C(C=O)CC1 + [H]; 4.393

methylthio: CSCC(O)COP(=O)(O)O; [CH2]SC + O=P(O)(O)OC[CH]O; 3.362
tert-butyl: CC(C)(C)CC(O)COP(=O)(O)O; [CH2]C(C)(C)C + O=P(O)(O)OC[CH]O; 3.615
nitro: O=[N+]([O-])CC(O)COP(=O)(O)O; [CH2][N+](=O)[O-] + O=P(O)(O)OC[CH]O; 3.625
trifluoromethyl: O=P(O)(O)OCC(O)CC(F)(F)F; O=P(O)(O)OC[CH]O + [CH2]C(F)(F)F; 3.664
benzyl: O=P(O)(O)OCC(O)CCc1ccccc1; O=P(O)(O)OC[CH]O + [CH2]Cc1ccccc1; 3.671

carboxy: NCNc1cccc(C(=O)O)c1; NCNc1[c]ccc(C(=O)O)c1 + [H]; 4.863
methyl: Cc1cccc(NCN)c1; Cc1cc[c]c(NCN)c1 + [H]; 4.872
cyano: N#Cc1cccc(NCN)c1; N#Cc1cc[c]c(NCN)c1 + [H]; 4.873
methoxycarbonyl: COC(=O)c1cccc(NCN)c1; COC(=O)c1cc[c]c(NCN)c1 + [H]; 4.877
aminomethyl: NCNc1cccc(CN)c1; NCNc1[c]ccc(CN)c1 + [H]; 4.880